Bonds broken and formed, computed (gas phase, 298.15 K, bond dissociation enthalpies in kJ/mol, ±2 kJ/mol)

CC(CN)OS(C)(=O)=O + C -> CN + CC(C)OS(C)(=O)=O; broken N-C in CC(CN)OS(C)(=O)=O 368.5, C-H in C 438.0; formed N-C in CN 352.4, C-H in CC(C)OS(C)(=O)=O 431.6; ΔH 806.5 - 784.0 = 22.5 kJ/mol

CNc1cnns1 + Cl -> CNCl + c1csnn1; broken N-C in CNc1cnns1 438.5, Cl-H in Cl 431.1; formed N-Cl in CNCl 248.8, C-H in c1csnn1 497.8; ΔH 869.6 - 746.6 = 123.0 kJ/mol

CC(C)(S)CS(C)(=O)=O + C -> CS(C)(=O)=O + CC(C)(C)S; broken S-C in CC(C)(S)CS(C)(=O)=O 289.2, C-H in C 438.0; formed S-C in CS(C)(=O)=O 302.3, C-H in CC(C)(C)S 421.2; ΔH 727.2 - 723.5 = 3.7 kJ/mol

C=CCC#CCC=C + OO -> O + C=CCC#CCC(=C)O; broken H-C in C=CCC#CCC=C 456.3, O-O in OO 209.5; formed H-O in O 496.4, C-O in C=CCC#CCC(=C)O 459.0; ΔH 665.8 - 955.4 = -289.6 kJ/mol

CSCCCN(C)C + OO -> O + CSC(O)CCN(C)C; broken H-C in CSCCCN(C)C 388.6, O-O in OO 209.5; formed H-O in O 496.4, C-O in CSC(O)CCN(C)C 393.6; ΔH 598.1 - 890.0 = -291.9 kJ/mol